## Isomers, calculated (isolated molecules, 298.15 K)

### C12H15NO2 (±1 kJ/mol)

isomer	relative enthalpy (kJ/mol)
NC[C@@H]1COC(=O)[C@H]1Cc1ccccc1	0
NC[C@@H]1COC(=O)[C@@H]1Cc1ccccc1	7

### C11H19N (±0.9 kJ/mol)

isomer	relative enthalpy (kJ/mol)
C=CC[C@@H]1C=CCC[C@H]1N(C)C	0
C=CC[C@@H]1C=CCC[C@@H]1N(C)C	7

### C8H6N4O2 (±3 kJ/mol)

isomer	relative enthalpy (kJ/mol)
O=C(Cc1ncon1)c1cnccn1	0
COC(=O)c1cnc2nnncc2c1	20
O=Cn1nnnc1Oc1ccccc1	44

### C7H13NO (±0.8 kJ/mol)

isomer	relative enthalpy (kJ/mol)
C=CC[C@@H](O)/C=C/CN	0
C=CC[C@@H](O)/C=C\CN	1

### C11H11NO3 (±1 kJ/mol)

isomer	relative enthalpy (kJ/mol)
C=CC[C@@H]1O[C@H]1c1ccc([N+](=O)[O-])cc1	0
C=CC[C@@H]1O[C@@H]1c1ccc([N+](=O)[O-])cc1	3

### C10H18FP (±0.9 kJ/mol)

isomer	relative enthalpy (kJ/mol)
C=C[C@@H](CF)C[C@@H](C=C)P(C)C	0
C=C[C@@H](CF)C[C@H](C=C)P(C)C	2